Isomers (calculated, isolated molecules, 298.15 K)

**C9H13N2O2PS (±0.011 eV)**

isomer                      relative enthalpy (eV)
CP(C)c1c(CS)cc(/C=N\O)nc1O  0.094
CP(C)c1c(CS)cc(/C=N/O)nc1O  0.000

**C6H8N2O2S (±0.02 eV)**

isomer                relative enthalpy (eV)
CN(C)c1csc(C(=O)O)n1  0.236
COc1csc(NC(C)=O)n1    0.305
CC(=O)Nc1csc(CO)n1    0.000

**C5H5N3 (±0.016 eV)**

isomer            relative enthalpy (eV)
Cc1n[nH]cc1C#N    0.175
N#Cc1ccc(N)[nH]1  0.000
c1nncc2c1CN2      2.386
N#CC/C=N/CC#N     0.959

**C4H8O2S3 (±0.008 eV)**

isomer                      relative enthalpy (eV)
C[S@@](=O)CC(=S)[S@@](C)=O  0.034
C[S@](=O)C(=S)C[S@@](C)=O   0.000

**C9H15FN2O3 (±0.03 eV)**

isomer                                         relative enthalpy (eV)
O=C(O)[C@@]1(O[C@@H]2CCCN2)CNC[C@@H]1F         0.184
CCO[C@@]1(C(N)=O)C[C@@H]2NC[C@@H](F)[C@@H]2O1  0.000

**C11H20O2 (±0.02 eV)**

isomer                               relative enthalpy (eV)
COC(=O)[C@@H]1CCCC[C@H]1C(C)C        0.480
CC(=O)O[C@@H]1CCC[C@H](C(C)C)C1      0.250
C=C[C@@H](CC)OC(=O)CC(C)(C)C         1.067
C=C[C@@H](OC(=O)CC(C)C)C(C)C         1.091
C=C[C@@H](CO)OC/C=C/C(C)(C)C         2.650
COC(=O)[C@@H]1CCC[C@H]1C(C)(C)C      0.593
CC(C)(C)[C@@H]1CCCC[C@H]1C(=O)O      0.117
CC(=O)O[C@@H]1CCC[C@H]1C(C)(C)C      0.392
COC(=O)[C@@H]1CCC[C@H](C(C)C)C1      0.487
OC[C@@H]1CC[C@@H](CO)[C@H](C2CC2)C1  1.989
CC(=O)O[C@@H]1CCCC[C@H]1C(C)C        0.255
CC(C)(C)[C@@H]1CCC[C@H](C(=O)O)C1    0.000

**C2H6S3 (±0.011 eV)**

isomer  relative enthalpy (eV)
SCSCS   0.204
CSSCS   0.000

**C15H16O2 (±0.03 eV)**

isomer                                   relative enthalpy (eV)
COC(=O)C[C@@H](C)c1cccc2ccccc12          0.143
CC#C[C@@H]1CC[C@H](c2ccc(OC)cc2)C1=O     2.749
C=C/C=C(/C(=C)C)C(=O)c1ccc(OC)cc1        2.558
C=C/C=C(\C(=O)C(=C)C)c1ccc(OC)cc1        2.653
CC(=O)Oc1cccc2ccc(C(C)C)cc12             0.000
COc1ccc2cc3c(cc2c1OC)CCC3                1.342
CC(=O)O[C@H]1C=C[C@@H](c2ccc(C)cc2)C=C1  1.111
CC(=O)Oc1ccc2cccc(C(C)C)c2c1             0.053
Cc1ccc(C[C@@H](CC=O)c2ccco2)cc1          1.436
Cc1ccc(/C=C/C=C/C=C/CC(=O)O)cc1          1.224
CC(=O)c1ccccc1CCCc1ccco1                 1.267
C#CC[C@@H]1CC[C@@H](c2ccc(OC)cc2)C1=O    2.841